**Isomers (computed, gas phase, 298.15 K, machine-learned potential, ±0.9 kJ/mol)**

C9H14O2

{"isomer": "CC(=O)[C@H](O)/C=C\\C1CCC1", "relative_enthalpy_kj_per_mol": 4.2}
{"isomer": "CC(=O)[C@H](O)/C=C/C1CCC1", "relative_enthalpy_kj_per_mol": 0.0}

C6H10ClNO

{"isomer": "CN(/C=C\\[C@H]1CO1)CCl", "relative_enthalpy_kj_per_mol": 20.1}
{"isomer": "CN(/C=C/[C@H]1CO1)CCl", "relative_enthalpy_kj_per_mol": 0.0}

C9H11NOS

{"isomer": "Nc1ccc(CO/C=C/S)cc1", "relative_enthalpy_kj_per_mol": 3.1}
{"isomer": "Nc1ccc(CO/C=C\\S)cc1", "relative_enthalpy_kj_per_mol": 0.0}